Conformers, computed (isolated molecules, atoms numbered as in the SMILES, hydrogens last, ±0.4 kJ/mol)

CCCSc1cncnc1:

| conformer | shape | energy above the lowest (kJ/mol) |
| --- | --- | --- |
| 1 | C1-C2-C3-S4 178°; C2-C3-S4-C5 67°; C3-S4-C5-C6 77° | 0.0 |
| 2 | C1-C2-C3-S4 63°; C2-C3-S4-C5 64°; C3-S4-C5-C6 77° | 0.2 |
| 3 | C1-C2-C3-S4 179°; C2-C3-S4-C5 -180°; C3-S4-C5-C6 0° | 1.9 |
| 4 | C1-C2-C3-S4 -66°; C2-C3-S4-C5 89°; C3-S4-C5-C6 57° | 4.1 |
| 5 | C1-C2-C3-S4 -66°; C2-C3-S4-C5 170°; C3-S4-C5-C6 42° | 5.6 |

C#C[C@@H]1CCCC[C@H]1C(N)=O:

| conformer | shape | energy above the lowest (kJ/mol) |
| --- | --- | --- |
| 1 | C7-C8-C9-N10 -128°; C8-C9-N10-H23 -20°; C2 on C3 equatorial; C9 on C8 equatorial | 0.0 |
| 2 | C7-C8-C9-N10 118°; C8-C9-N10-H23 28°; C2 on C3 equatorial; C9 on C8 equatorial | 5.0 |
| 3 | C7-C8-C9-N10 -48°; C8-C9-N10-H23 -170°; C2 on C3 axial; C9 on C8 axial | 5.8 |
| 4 | C7-C8-C9-N10 -170°; C8-C9-N10-H23 16°; C2 on C3 axial; C9 on C8 axial | 9.7 |
| 5 | C7-C8-C9-N10 -171°; C8-C9-N10-H23 -171° | 20.5 |

N#CCC(O)(O)CB(O)O:

| conformer | shape | energy above the lowest (kJ/mol) |
| --- | --- | --- |
| 1 | C2-C3-C4-O5 -53°; C3-C4-O5-H13 61°; C3-C4-O6-H14 177°; C3-C4-C7-B8 66°; C4-C7-B8-O9 31°; hydrogen bond O9-H···O5 1.96 Å | 0.0 |
| 2 | C2-C3-C4-O5 -62°; C3-C4-O5-H13 54°; C3-C4-O6-H14 -58°; C3-C4-C7-B8 -179°; C4-C7-B8-O9 -149°; hydrogen bond O10-H···O6 1.99 Å | 18.3 |
| 3 | C2-C3-C4-O5 55°; C3-C4-O5-H13 -58°; C3-C4-O6-H14 177°; C3-C4-C7-B8 72°; C4-C7-B8-O9 111° | 23.4 |

C#C/C=C/CO[C@@H](C=C)OC(C)=O:

| conformer | shape | energy above the lowest (kJ/mol) |
| --- | --- | --- |
| 1 | C3-C4-C5-O6 -132°; C4-C5-O6-C7 87°; C5-O6-C7-C8 169°; O6-C7-C8-C9 -126°; O6-C7-O10-C11 107° | 0.0 |
| 2 | C3-C4-C5-O6 -134°; C4-C5-O6-C7 87°; C5-O6-C7-C8 169°; O6-C7-C8-C9 132°; O6-C7-O10-C11 104° | 1.1 |
| 3 | C3-C4-C5-O6 115°; C4-C5-O6-C7 -74°; C5-O6-C7-C8 162°; O6-C7-C8-C9 -126°; O6-C7-O10-C11 106° | 1.2 |
| 4 | C3-C4-C5-O6 1°; C4-C5-O6-C7 -174°; C5-O6-C7-C8 171°; O6-C7-C8-C9 -126°; O6-C7-O10-C11 105° | 3.5 |
| 5 | C3-C4-C5-O6 0°; C4-C5-O6-C7 -177°; C5-O6-C7-C8 171°; O6-C7-C8-C9 -136°; O6-C7-O10-C11 152° | 4.4 |

C#C/C=C\CO[C@@H](C=C)OC(C)=O:

| conformer | shape | energy above the lowest (kJ/mol) |
| --- | --- | --- |
| 1 | C3-C4-C5-O6 120°; C4-C5-O6-C7 -66°; C5-O6-C7-C8 175°; O6-C7-C8-C9 -136°; O6-C7-O10-C11 150° | 0.0 |
| 2 | C3-C4-C5-O6 124°; C4-C5-O6-C7 -64°; C5-O6-C7-C8 173°; O6-C7-C8-C9 127°; O6-C7-O10-C11 141° | 3.6 |
| 3 | C3-C4-C5-O6 -135°; C4-C5-O6-C7 -174°; C5-O6-C7-C8 169°; O6-C7-C8-C9 -7°; O6-C7-O10-C11 102° | 4.6 |
| 4 | C3-C4-C5-O6 128°; C4-C5-O6-C7 -101°; C5-O6-C7-C8 -68°; O6-C7-C8-C9 125°; O6-C7-O10-C11 78° | 6.5 |
| 5 | C3-C4-C5-O6 136°; C4-C5-O6-C7 175°; C5-O6-C7-C8 105°; O6-C7-C8-C9 -118°; O6-C7-O10-C11 76° | 7.5 |

C=C[C@@H](O)OC#N:

| conformer | shape | energy above the lowest (kJ/mol) |
| --- | --- | --- |
| 1 | C1-C2-C3-O4 14°; C2-C3-O4-H12 46°; C2-C3-O5-C6 -68° | 0.0 |
| 2 | C1-C2-C3-O4 131°; C2-C3-O4-H12 -170°; C2-C3-O5-C6 -177° | 1.6 |
| 3 | C1-C2-C3-O4 20°; C2-C3-O4-H12 46°; C2-C3-O5-C6 170° | 1.7 |
| 4 | C1-C2-C3-O4 -129°; C2-C3-O4-H12 44°; C2-C3-O5-C6 -75° | 2.5 |
| 5 | C1-C2-C3-O4 120°; C2-C3-O4-H12 40°; C2-C3-O5-C6 -68° | 2.6 |